## Isomers (calculated, isolated molecules, 298.15 K)

### C7H13N (±1.5 kJ/mol)

| isomer | relative enthalpy (kJ/mol) |
| --- | --- |
| C#CC[C@H](C)CCN | 169.8 |
| C#CC[C@H](N)CCC | 160.0 |
| CC(C)CC#CCN | 157.0 |
| C=CCC(N)CC=C | 118.9 |
| CCC[C@H](C)CC#N | 0.0 |

### C7H11BO3 (±2 kJ/mol)

| isomer | relative enthalpy (kJ/mol) |
| --- | --- |
| C=CO[C@H](C=C)/C=C/B(O)O | 79.4 |
| C=C(C)[C@H](C=O)/C=C/B(O)O | 0.5 |
| O=C(/C=C\B(O)O)CC1CC1 | 0.0 |

### C10H12N2O2 (±1 kJ/mol)

| isomer | relative enthalpy (kJ/mol) |
| --- | --- |
| CC[C@H]1N[C@@H]1c1ccc([N+](=O)[O-])cc1 | 0.2 |
| CC[C@H]1N[C@H]1c1ccc([N+](=O)[O-])cc1 | 0.0 |

### C7H9FO2 (±0.8 kJ/mol)

| isomer | relative enthalpy (kJ/mol) |
| --- | --- |
| O=C(O)C/C(=C/F)C1CC1 | 5.2 |
| O=C(O)C/C(=C\F)C1CC1 | 0.0 |